**Calculated proton affinity by substituent (gas phase, 298.15 K, machine-learned potential, ±0.02 eV)**

substituent: molecule; product; proton affinity (eV)
fluoro: Oc1cnc(F)cn1; Oc1c[nH+]c(F)cn1; 8.675
hydroxymethyl: OCc1cnc(O)cn1; OCc1cnc(O)c[nH+]1; 9.458
chloro: Oc1cnc(Cl)cn1; Oc1c[nH+]c(Cl)cn1; 8.888
methylsulfonyl: CS(=O)(=O)c1cnc(O)cn1; CS(=O)(=O)c1cnc(O)c[nH+]1; 8.965
cyano: N#Cc1cnc(O)cn1; N#Cc1cnc(O)c[nH+]1; 8.568
H: Oc1cnccn1; Oc1c[nH+]ccn1; 9.148
methylthio: CSc1cnc(O)cn1; CSc1cnc(O)c[nH+]1; 9.259
carboxy: O=C(O)c1cnc(O)cn1; O=C(O)c1cnc(O)c[nH+]1; 9.071
formyl: O=Cc1cnc(O)cn1; O=Cc1cnc(O)c[nH+]1; 9.001
cyclopropyl: Oc1cnc(C2CC2)cn1; Oc1c[nH+]c(C2CC2)cn1; 9.382
trifluoromethyl: Oc1cnc(C(F)(F)F)cn1; Oc1c[nH+]c(C(F)(F)F)cn1; 8.714
phenyl: Oc1cnc(-c2ccccc2)cn1; Oc1c[nH+]c(-c2ccccc2)cn1; 9.452
dimethylamino: CN(C)c1cnc(O)cn1; CN(C)c1cnc(O)c[nH+]1; 9.632
tert-butyl: CC(C)(C)c1cnc(O)cn1; CC(C)(C)c1cnc(O)c[nH+]1; 9.484
benzyl: Oc1cnc(Cc2ccccc2)cn1; Oc1c[nH+]c(Cc2ccccc2)cn1; 9.607
carbamoyl: NC(=O)c1cnc(O)cn1; NC(=O)c1cnc(O)c[nH+]1; 9.124
vinyl: C=Cc1cnc(O)cn1; C=Cc1cnc(O)c[nH+]1; 9.280
methoxycarbonyl: COC(=O)c1cnc(O)cn1; COC(=O)c1cnc(O)c[nH+]1; 9.318
methoxy: COc1cnc(O)cn1; COc1cnc(O)c[nH+]1; 9.205
acetyl: CC(=O)c1cnc(O)cn1; CC(=O)c1cnc(O)c[nH+]1; 9.199
aminomethyl: NCc1cnc(O)cn1; NCc1cnc(O)c[nH+]1; 9.708
amino: Nc1cnc(O)cn1; Nc1cnc(O)c[nH+]1; 9.343
bromo: Oc1cnc(Br)cn1; Oc1c[nH+]c(Br)cn1; 8.937
ethyl: CCc1cnc(O)cn1; CCc1cnc(O)c[nH+]1; 9.373
nitro: O=[N+]([O-])c1cnc(O)cn1; O=[N+]([O-])c1cnc(O)c[nH+]1; 8.587
ethynyl: C#Cc1cnc(O)cn1; C#Cc1cnc(O)c[nH+]1; 9.182
mercapto: Oc1cnc(S)cn1; Oc1c[nH+]c(S)cn1; 9.087
isopropyl: CC(C)c1cnc(O)cn1; CC(C)c1cnc(O)c[nH+]1; 9.415
acetoxy: CC(=O)Oc1cnc(O)cn1; CC(=O)Oc1cnc(O)c[nH+]1; 9.298